Enthalpies of isomers, calculated (gas phase, 298.15 K, ±1.1 kJ/mol):

C3H9N3Si

{"isomer": "N#CC(N)(N)C[SiH3]", "delta_h_relative_to_the_lowest_isomer_listed_kj_per_mol": 0}
{"isomer": "N#C[C@@](N)([SiH3])CN", "delta_h_relative_to_the_lowest_isomer_listed_kj_per_mol": 18}

C9H18Si

{"isomer": "CC(C)(C)/C=C/[C@@H]1C[C@H]1[SiH3]", "delta_h_relative_to_the_lowest_isomer_listed_kj_per_mol": 0}
{"isomer": "CC(C)(C)/C=C/[C@@H]1C[C@@H]1[SiH3]", "delta_h_relative_to_the_lowest_isomer_listed_kj_per_mol": 1}
{"isomer": "CC(C)(C)/C=C\\[C@@H]1C[C@H]1[SiH3]", "delta_h_relative_to_the_lowest_isomer_listed_kj_per_mol": 13}
{"isomer": "CC(C)(C)/C=C\\[C@@H]1C[C@@H]1[SiH3]", "delta_h_relative_to_the_lowest_isomer_listed_kj_per_mol": 16}